**Reaction energies (computed, gas phase, 298.15 K, machine-learned potential, ±0.6 kcal/mol)**

reaction	type	reaction enthalpy (kcal/mol)	ΔG (kcal/mol)
Nc1nc(C(=O)O)co1 + CO (methanol) -> COC(=O)c1coc(N)n1 + O (water)	esterification with methanol	-3.9	-3.0
Nc1nc(C2CC2)co1 + ClCl (chlorine) -> Nc1nc(C2(Cl)CC2)co1 + Cl (hydrogen chloride)	chlorination of a saturated carbon	-29.0	-28.3
Nc1nc(C=O)co1 + C#N (hydrogen cyanide) -> N#CC(O)c1coc(N)n1	addition of hydrogen cyanide to the carbonyl group	-11.0	-0.2
Nc1nc(CO)co1 + ClCl (chlorine) -> Nc1nc(C(O)Cl)co1 + Cl (hydrogen chloride)	chlorination of a saturated carbon	-32.7	-31.9
Nc1nc(Cl)co1 + O[N+](=O)[O-] (nitric acid) -> Nc1nc(Cl)c([N+](=O)[O-])o1 + O (water)	nitration of the aromatic ring with nitric acid	-22.5	-21.3
Nc1nc(O)co1 + O[N+](=O)[O-] (nitric acid) -> Nc1nc(O)c([N+](=O)[O-])o1 + O (water)	nitration of the aromatic ring with nitric acid	-30.6	-28.9